Bond dissociation enthalpy by substituent, computed (gas phase, 298.15 K, ±2 kJ/mol)

| substituent | molecule | product | bond dissociation enthalpy (kJ/mol) |
| --- | --- | --- | --- |
| benzyl | NC(=O)CBCc1ccccc1 | [CH2]C(N)=O + [BH]Cc1ccccc1 | 429 |
| isopropyl | CC(C)BCC(N)=O | [BH]C(C)C + [CH2]C(N)=O | 425 |
| cyclobutyl | NC(=O)CBC1CCC1 | [CH2]C(N)=O + [BH]C1CCC1 | 424 |
| H | BCC(N)=O | [BH2] + [CH2]C(N)=O | 422 |
| methyl | CBCC(N)=O | [BH]C + [CH2]C(N)=O | 422 |

| substituent | molecule | product | bond dissociation enthalpy (kJ/mol) |
| --- | --- | --- | --- |
| acetoxy | CC(=O)OCNCC(C)(C)C | CC(=O)OCN[CH]C(C)(C)C + [H] | 391 |
| ethynyl | C#CCNCC(C)(C)C | C#CCN[CH]C(C)(C)C + [H] | 392 |
| formyl | CC(C)(C)CNCC=O | CC(C)(C)[CH]NCC=O + [H] | 385 |
| carbamoyl | CC(C)(C)CNCC(N)=O | CC(C)(C)[CH]NCC(N)=O + [H] | 395 |
| methoxy | COCNCC(C)(C)C | COCN[CH]C(C)(C)C + [H] | 392 |

| substituent | molecule | product | bond dissociation enthalpy (kJ/mol) |
| --- | --- | --- | --- |
| amino | Nc1ccc(N)[nH]1 | Nc1[c]cc(N)[nH]1 + [H] | 498 |
| mercapto | Nc1ccc(S)[nH]1 | Nc1[c]cc(S)[nH]1 + [H] | 499 |
| hydroxy | Nc1ccc(O)[nH]1 | Nc1[c]cc(O)[nH]1 + [H] | 499 |
| nitro | Nc1ccc([N+](=O)[O-])[nH]1 | Nc1[c]cc([N+](=O)[O-])[nH]1 + [H] | 504 |
| tert-butyl | CC(C)(C)c1ccc(N)[nH]1 | CC(C)(C)c1c[c]c(N)[nH]1 + [H] | 499 |